**Bond strengths, computed (isolated molecules, 298.15 K, ±0.6 kcal/mol)**

CC(N)NC(=O)c1ccccc1:

bond  radicals formed                                bond dissociation enthalpy (kcal/mol)
C-N   C[CH]NC(=O)c1ccccc1 + [NH2] (amino radical)    83.9
C-C   [CH3] (methyl radical) + N[CH]NC(=O)c1ccccc1   85.1
C-N   C[CH]N + [NH]C(=O)c1ccccc1                     92.2
C-H   C[C](N)NC(=O)c1ccccc1 + [H] (hydrogen atom)    93.0
C-N   CC([NH])N + O=[C]c1ccccc1                      97.4
C-C   CC(N)N[C]=O + [c]1ccccc1 (phenyl radical)      100.9
N-H   CC([NH])NC(=O)c1ccccc1 + [H] (hydrogen atom)   101.8
C-H   [CH2]C(N)NC(=O)c1ccccc1 + [H] (hydrogen atom)  102.9
N-H   CC(N)[N]C(=O)c1ccccc1 + [H] (hydrogen atom)    105.5
C-H   CC(N)NC(=O)c1[c]cccc1 + [H] (hydrogen atom)    110.7
C-H   CC(N)NC(=O)c1c[c]ccc1 + [H] (hydrogen atom)    112.8
C-H   CC(N)NC(=O)c1cc[c]cc1 + [H] (hydrogen atom)    112.9

CC(NC(=O)c1ccccc1)C(N)=O:

bond  radicals formed                                     bond dissociation enthalpy (kcal/mol)
C-C   [CH3] (methyl radical) + NC(=O)[CH]NC(=O)c1ccccc1   75.7
C-C   C[CH]NC(=O)c1ccccc1 + N[C]=O                        82.8
C-H   C[C](NC(=O)c1ccccc1)C(N)=O + [H] (hydrogen atom)    85.9
C-N   C[CH]C(N)=O + [NH]C(=O)c1ccccc1                     91.3
C-N   CC([NH])C(N)=O + O=[C]c1ccccc1                      97.0
C-N   CC([C]=O)NC(=O)c1ccccc1 + [NH2] (amino radical)     102.1
C-H   [CH2]C(NC(=O)c1ccccc1)C(N)=O + [H] (hydrogen atom)  102.6
C-C   CC(N[C]=O)C(N)=O + [c]1ccccc1 (phenyl radical)      103.0
N-H   CC([N]C(=O)c1ccccc1)C(N)=O + [H] (hydrogen atom)    106.8
C-H   CC(NC(=O)c1[c]cccc1)C(N)=O + [H] (hydrogen atom)    110.8
C-H   CC(NC(=O)c1c[c]ccc1)C(N)=O + [H] (hydrogen atom)    112.9
C-H   CC(NC(=O)c1cc[c]cc1)C(N)=O + [H] (hydrogen atom)    113.0
N-H   CC(NC(=O)c1ccccc1)C([NH])=O + [H] (hydrogen atom)   114.0